Proton affinities of FC(F)(F)OC12CCSC1(C=Cc1nnno1)OCN2, calculated (isolated molecules, 298.15 K, from a machine-learned potential, ±0.03 eV)

ion formed                              atom  proton affinity (eV)
FC(F)(F)OC12CCSC1(C=Cc1nnno1)OC[NH2+]2  N     9.151
FC(F)(F)OC12CCSC1(C=Cc1[nH+]nno1)OCN2   N     9.006
FC(F)(F)OC12CC[SH+]C1(C=Cc1nnno1)OCN2   S     8.392
FC(F)(F)OC12CCSC1(C=Cc1n[nH+]no1)OCN2   N     8.338
FC(F)(F)OC12CCSC1(C=Cc1nn[nH+]o1)OCN2   N     7.989